Calculated electron affinities of radicals (gas phase, 298.15 K, machine-learned potential, ±2 kJ/mol):

radical	anion	electron affinity (kJ/mol)
O=C1[CH]CCCC1Cl	O=C1[CH-]CCCC1Cl	189
O=C1CCCC[C]1Cl	O=C1CCCC[C-]1Cl	181
[O]CC1COC(Cl)CC1(CO)OC(F)(F)F	[O-]CC1COC(Cl)CC1(CO)OC(F)(F)F	316
[O]CC1(OC(F)(F)F)CC(Cl)OCC1CO	[O-]CC1(OC(F)(F)F)CC(Cl)OCC1CO	325
[NH]CC1CC(S)OC1=O	[NH-]CC1CC(S)OC1=O	140
NC[C]1CC(S)OC1=O	NC[C-]1CC(S)OC1=O	193
NCC1CC([S])OC1=O	NCC1CC([S-])OC1=O	276